**Computed geometry (isolated molecules, Å, at the energy minimum)**

CP(C)C[P@](C)[C@H]1C[C@H]2O[C@]23CCC[C@@H]13, C12H22OP2

37
CP(C)C[P@](C)[C@H]1C[C@H]2O[C@]23CCC[C@@H]13
C 3.503 1.174 -1.751
P -1.579 -0.239 2.864
H -3.021 0.401 1.003
H -1.225 2.159 2.917
H 0.570 -0.780 1.036
C 0.949 -1.663 -2.123
C -1.725 0.776 -1.524
H -0.896 -1.958 -1.023
H 2.576 1.913 0.114
H -3.050 -1.069 4.607
H 2.629 -0.572 0.048
H -3.114 -2.099 3.177
C -2.063 -0.121 1.089
H -2.951 1.785 3.096
H 1.503 1.920 -1.283
H -1.839 1.566 4.464
C 2.303 1.368 -0.787
C 1.853 -0.069 -0.544
P -0.824 0.807 0.074
H 3.619 2.021 -2.423
H 1.031 -2.475 -2.833
H 3.146 -0.005 -3.606
H 4.425 1.088 -1.178
H -1.116 1.219 -2.306
H -2.199 -1.134 0.696
C 1.948 -0.622 -1.938
C -1.941 1.484 3.383
H -2.627 1.375 -1.393
H 4.044 -0.873 -2.358
C 0.169 -1.810 -0.834
C -3.084 -1.064 3.518
H -3.994 -0.556 3.194
C 3.244 -0.155 -2.533
H -2.012 -0.229 -1.835
H 0.527 -2.691 -0.296
C 0.475 -0.517 -0.020
O 0.747 -0.356 -2.694

Rotational constants (GHz): 1.016, 0.259, 0.247

CP(C)C[P@](C)[C@@H]1CCC[C@@H]1NCc1nnco1, C12H23N3OP2

41
CP(C)C[P@](C)[C@@H]1CCC[C@@H]1NCc1nnco1
C -3.390 -0.569 -0.946
H -2.584 1.558 0.695
C 2.914 3.507 -0.816
P 2.375 -2.002 0.491
H -1.958 -2.101 -0.486
H 2.698 0.294 -0.312
H -1.289 -3.276 1.664
C -0.512 2.777 -0.433
H -1.178 3.504 0.044
C -1.910 -0.488 0.982
H -3.675 -1.091 -1.858
H 0.537 -0.864 -0.651
C -0.744 -2.644 2.366
C 0.862 3.334 -0.385
O 1.831 2.772 -1.155
H 3.851 3.273 -1.285
H -1.360 -2.473 3.248
H -0.816 2.673 -1.475
H -3.332 -2.121 0.609
H 4.098 -0.300 0.615
H 2.632 0.209 1.459
C 2.939 -2.443 -1.202
C 3.009 -0.280 0.562
C -2.662 -1.466 0.055
H -2.493 -0.345 1.895
C -1.868 0.872 0.218
H 0.143 -2.559 -0.265
H -0.195 1.553 1.149
H -2.817 1.414 -1.690
H 0.160 -3.166 2.680
H -1.550 0.182 -1.789
C -2.385 0.550 -1.186
N -0.533 1.463 0.196
H 2.638 -1.692 -1.934
H 2.523 -3.408 -1.489
P -0.256 -1.037 1.628
N 2.669 4.421 0.053
N 1.300 4.304 0.340
H 4.026 -2.530 -1.209
C 0.604 -1.643 0.113
H -4.299 -0.161 -0.498

Rotational constants (GHz): 0.384, 0.261, 0.183

CP(C)C[P@](C)N(O)c1nnnn1Cc1cnc(O)nc1/C=N/O, C11H18N8O3P2

42
CP(C)C[P@](C)N(O)c1nnnn1Cc1cnc(O)nc1/C=N/O
C -1.371 -0.889 -1.567
C -1.477 -3.593 -0.921
N 3.005 0.801 -1.838
H 1.680 -1.516 -0.958
H 1.825 0.290 -3.282
H 2.561 -0.307 1.603
N 3.958 1.110 -0.922
O 0.858 0.410 -3.233
C -0.037 -1.364 3.188
H -2.545 1.490 2.740
H 0.356 2.530 0.623
N 3.436 1.574 0.149
H 0.933 -2.545 -2.192
C 0.737 0.810 1.848
H 1.771 2.695 1.650
C -1.828 1.643 -2.651
H 0.281 -3.082 3.800
C -0.517 0.723 2.467
H -1.039 -4.454 -0.417
C 1.201 1.996 1.041
H -1.597 1.176 -3.606
H -2.454 -0.922 -1.400
C 1.012 -2.361 -1.120
N 2.082 1.595 -0.040
N 1.200 -1.385 2.697
N -0.910 -0.372 3.125
O -2.349 3.812 2.329
O -0.452 -2.458 3.833
C 1.850 1.106 -1.270
H -1.177 -1.181 -2.602
H -2.531 -3.546 -0.651
H -2.894 1.544 -2.447
H -1.388 -3.730 -2.000
H -1.992 4.690 2.177
P -0.629 -2.067 -0.351
C 1.562 -0.296 2.023
P -0.916 0.861 -1.277
N 0.669 0.960 -1.932
H 1.463 -3.230 -0.640
C -1.533 1.782 2.476
N -1.225 2.999 2.241
H -1.580 2.702 -2.692

Rotational constants (GHz): 0.228, 0.195, 0.173

CP(C)C[P@](C)N(O)c1nnnn1Cc1cnc(O)nc1/C=N\O, C11H18N8O3P2

42
CP(C)C[P@](C)N(O)c1nnnn1Cc1cnc(O)nc1/C=N\O
N 0.555 -1.357 -1.771
N -4.014 1.060 -0.663
N 0.255 3.021 1.338
N 1.149 1.913 -2.924
O -3.679 2.179 -1.436
N 2.178 0.005 -2.774
O -0.574 2.875 3.450
H 2.308 -1.862 -2.312
C -0.991 1.461 -1.849
H -3.385 -0.014 0.886
C 0.133 2.658 0.066
C -0.701 2.578 2.153
C -1.130 -3.326 -1.085
H 0.241 3.382 3.529
P -0.639 -1.647 -0.569
H -1.702 0.650 -1.977
C 2.793 -0.624 0.850
H 3.228 -1.624 0.873
H -1.807 -3.726 -0.330
C 0.977 -0.148 -2.240
H 2.718 -0.295 -0.185
H 3.460 0.067 1.367
O 1.576 -2.348 -1.888
P 1.159 -0.572 1.683
H 2.294 -0.643 3.821
N 2.239 1.297 -3.184
H -4.451 2.272 -1.999
H 0.919 2.983 -0.605
H -0.269 -3.983 -1.185
N 0.309 1.016 -2.327
C 1.640 -1.330 3.285
C -0.933 1.900 -0.410
C -1.901 1.568 0.535
C 0.343 -2.050 0.924
N -1.778 1.881 1.828
H -1.662 -3.273 -2.033
C -3.137 0.811 0.232
H -1.283 2.279 -2.502
H 2.161 -2.278 3.144
H 1.049 -2.863 0.737
H 0.752 -1.493 3.895
H -0.398 -2.400 1.651

Rotational constants (GHz): 0.242, 0.202, 0.173

CP(C)C[P@](CC(N)=O)c1ccc(Nc2ccccc2)c(F)c1, C17H21FN2OP2

44
CP(C)C[P@](CC(N)=O)c1ccc(Nc2ccccc2)c(F)c1
H -2.440 3.121 -1.519
C 2.341 -2.093 1.477
H 4.142 -5.002 3.035
H -0.311 2.531 -1.748
C 0.761 1.247 -0.410
F -1.758 -1.710 -1.648
H -3.643 2.979 -6.308
O 0.009 -1.747 3.635
H 2.431 -2.437 0.442
C 1.262 0.160 2.920
H 2.416 -4.592 2.933
C -3.462 4.216 -4.563
C 0.048 -1.035 -0.298
P 3.868 -2.698 2.331
H -2.474 -0.141 -3.094
H 4.179 -2.792 4.717
H -1.950 -0.656 2.604
C -1.127 0.544 -1.752
C 0.006 -0.645 3.110
C 0.919 -0.029 0.135
H -2.812 0.946 -5.189
C -0.930 -0.734 -1.215
H -3.195 5.164 -2.656
P 2.235 -0.260 1.381
N -1.141 -0.062 2.658
C -2.665 3.096 -2.575
H -1.079 0.691 1.996
H 2.485 -2.380 4.349
C -0.241 1.539 -1.330
C 3.389 -4.468 2.455
H 1.049 1.227 2.858
H 1.449 2.033 -0.124
C -2.904 1.872 -4.636
C -3.368 3.019 -5.264
H 3.358 -4.909 1.459
H 3.777 -1.158 4.219
C 3.525 -2.207 4.070
H 1.445 -2.536 1.921
H -3.812 5.112 -5.055
N -2.146 0.709 -2.670
H 0.109 -2.048 0.075
C -3.109 4.245 -3.218
C -2.546 1.900 -3.286
H 1.914 -0.013 3.773

Rotational constants (GHz): 0.574, 0.086, 0.084

CP(C)C[P@](COC(F)(F)F)c1cn[nH]c1NN, C8H15F3N4OP2

33
CP(C)C[P@](COC(F)(F)F)c1cn[nH]c1NN
H 1.867 0.886 -3.112
H -1.284 2.034 3.105
N -2.860 0.976 2.257
H 1.570 2.568 -2.622
H 0.430 1.729 -3.692
P 0.138 0.981 -1.405
H 1.400 -1.578 2.456
C -1.580 1.236 2.443
H 2.867 -0.909 1.705
C 1.786 -1.014 1.608
H -2.240 -1.183 -1.577
N -2.851 -0.067 1.386
C -1.617 -0.452 1.025
O 1.506 -1.731 0.380
H 2.314 0.648 -0.425
H -3.705 -0.463 1.038
C -0.899 2.462 -1.088
H -1.487 2.324 -0.181
C 2.071 -2.943 0.287
F 1.698 -3.483 -0.862
H -2.523 -2.684 -0.973
N -1.423 -1.550 0.210
H -1.586 2.596 -1.924
H -0.504 -1.526 -0.210
F 1.704 -3.762 1.275
C -0.720 0.390 1.688
H 1.711 2.261 -0.067
P 1.046 0.671 1.635
H -0.288 3.361 -0.988
F 3.407 -2.887 0.309
N -2.476 -1.704 -0.736
C 1.431 1.205 -0.103
C 1.098 1.608 -2.839

Rotational constants (GHz): 0.429, 0.264, 0.230